Distorted molecules, calculated positions (Å) and forces (eV/Å, ±0.009). Atoms in the order of the SMILES, hydrogens last

C=CCCOC(=N)Cc1ccc(N)cc1:

Energy above the relaxed shape: 0.52 eV

Positions:
C1 4.45 -3.58 0.13
C2 3.68 -2.73 -0.44
C3 4.03 -1.29 -0.62
C4 3.03 -0.38 0.02
O5 1.76 -0.55 -0.68
C6 0.71 0.12 -0.18
N7 0.88 0.93 0.80
C8 -0.51 -0.13 -0.98
C9 -1.73 0.52 -0.44
C10 -2.48 -0.04 0.56
C11 -3.67 0.62 1.08
C12 -4.01 1.88 0.60
N13 -5.16 2.45 1.07
C14 -3.23 2.47 -0.39
C15 -2.15 1.80 -0.94
H16 5.44 -3.30 0.54
H17 4.17 -4.61 0.21
H18 2.74 -3.02 -0.85
H19 4.99 -1.09 -0.21
H20 4.11 -1.03 -1.71
H21 2.93 -0.60 1.08
H22 3.29 0.70 -0.12
H23 -0.02 1.34 1.04
H24 -0.31 0.15 -1.97
H25 -0.62 -1.21 -0.99
H26 -2.22 -1.01 0.96
H27 -4.24 0.16 1.82
H28 -5.18 3.47 0.95
H29 -5.46 2.19 1.98
H30 -3.56 3.45 -0.78
H31 -1.55 2.26 -1.71

Forces:
C1 2.65 -2.00 1.72
C2 -1.50 2.71 -1.61
C3 -0.59 -0.09 -1.72
C4 -0.66 1.18 -0.54
O5 0.54 -0.56 0.45
C6 1.16 1.39 0.80
N7 -0.51 -0.56 -0.30
C8 -0.57 -1.14 1.31
C9 -0.58 1.67 -0.65
C10 -2.08 0.52 0.95
C11 3.17 -0.06 -2.20
C12 0.62 -1.42 0.47
N13 -0.89 2.53 -0.56
C14 -0.30 0.58 -0.68
C15 0.40 -0.82 0.78
H16 -0.60 -0.18 -0.23
H17 -0.02 -0.40 0.13
H18 -0.46 -0.24 -0.12
H19 0.93 0.18 0.52
H20 -0.17 -0.35 0.99
H21 -0.28 0.11 -0.06
H22 0.05 -0.67 0.35
H23 0.17 -0.02 -0.04
H24 0.28 0.52 -1.53
H25 -0.18 -0.17 -0.13
H26 0.07 -0.10 0.10
H27 -0.95 -0.79 1.23
H28 -0.14 -1.09 0.17
H29 0.01 -0.26 0.43
H30 0.41 -0.59 0.15
H31 0.00 0.11 -0.17

COc1ccc(C(=O)CC(=O)[SiH3])cc1:

Energy above the relaxed shape: 2.74 eV

Positions:
C1 2.46 -3.01 2.94
O2 1.37 -3.25 2.17
C3 0.85 -2.20 1.51
C4 -0.40 -2.39 0.81
C5 -0.97 -1.45 0.09
C6 -0.26 -0.20 0.06
C7 -1.00 0.89 -0.87
O8 -2.02 0.66 -1.37
C9 -0.36 2.29 -0.91
C10 -1.22 3.19 -1.71
O11 -1.43 4.46 -1.20
Si12 -2.05 2.79 -3.31
C13 0.77 0.07 0.70
C14 1.36 -0.98 1.45
H15 2.72 -4.03 3.39
H16 2.43 -2.28 3.65
H17 3.31 -2.75 2.21
H18 -0.95 -3.37 0.87
H19 -1.88 -1.64 -0.50
H20 -0.16 2.64 -0.01
H21 0.55 2.19 -1.47
H22 -3.46 2.53 -3.06
H23 -1.97 3.96 -4.15
H24 -1.36 1.70 -4.01
H25 1.31 0.99 0.64
H26 2.36 -0.77 1.96

Forces:
C1 4.38 -3.37 -1.74
O2 -2.83 -0.20 -0.88
C3 -2.00 -0.83 -0.65
C4 0.13 -4.59 1.87
C5 -0.13 2.33 -1.38
C6 -9.27 0.46 -6.57
C7 5.08 0.02 4.12
O8 -4.03 -1.01 -2.41
C9 -1.44 -2.28 -4.47
C10 -0.57 6.84 3.48
O11 0.87 -6.11 -2.58
Si12 -0.64 -0.33 -0.74
C13 6.71 0.13 4.08
C14 3.81 2.13 1.54
H15 -0.26 1.60 -0.42
H16 -0.73 1.95 1.88
H17 -0.66 -0.26 1.20
H18 1.11 1.03 0.12
H19 0.59 0.42 0.50
H20 0.85 1.69 4.17
H21 0.72 -0.11 -0.16
H22 -0.10 -0.19 0.05
H23 0.16 0.57 -0.29
H24 0.00 -0.16 0.10
H25 -0.01 0.51 -0.01
H26 -1.75 -0.23 -0.80

C#CCC(=C)/C=C\[N+](=O)[O-]:

Energy above the relaxed shape: 6.04 eV

Positions:
C1 0.83 -0.75 2.37
C2 1.16 -0.42 1.24
C3 1.41 0.21 0.10
C4 0.37 -0.34 -1.03
C5 0.85 -0.76 -2.27
C6 -1.03 -0.24 -0.77
C7 -1.68 0.40 -0.13
N8 -1.31 1.42 1.10
O9 -2.15 1.34 1.93
O10 -0.39 2.12 0.69
H11 0.48 -1.32 3.35
H12 1.51 1.10 0.21
H13 2.41 -0.06 -0.27
H14 1.96 -0.96 -2.34
H15 0.26 -1.20 -2.86
H16 -1.47 -0.70 -1.56
H17 -2.85 0.39 0.07

Forces:
C1 -0.71 -1.77 1.28
C2 -1.68 -2.74 7.28
C3 0.55 -9.35 -7.95
C4 3.98 1.42 -0.73
C5 5.19 2.62 7.60
C6 13.34 -10.67 -12.13
C7 -16.19 12.98 16.26
N8 0.46 -3.83 -7.29
O9 -0.09 1.85 3.08
O10 -0.25 1.76 2.83
H11 1.10 1.75 -2.72
H12 0.11 10.75 0.90
H13 -0.27 -0.35 -0.09
H14 -1.61 0.65 -0.27
H15 -4.42 -3.04 -4.83
H16 -1.98 -1.86 -1.98
H17 2.45 -0.17 -1.22

CP(C)/C=C/[C@@H]1C[C@H]1CC#N:

Energy above the relaxed shape: 1.88 eV

Positions:
C1 0.13 -3.42 1.35
P2 1.24 -2.56 0.15
C3 2.58 -2.09 1.32
C4 0.38 -0.97 0.05
C5 0.09 -0.40 -1.13
C6 -0.57 0.91 -1.32
C7 0.27 2.17 -1.35
C8 -0.69 1.91 -0.22
C9 -1.94 2.74 -0.05
C10 -2.54 3.13 -1.32
N11 -3.08 3.49 -2.55
H12 -0.80 -3.68 0.86
H13 0.61 -4.34 1.68
H14 -0.08 -2.79 2.22
H15 3.29 -1.44 0.82
H16 3.10 -2.99 1.65
H17 2.18 -1.57 2.20
H18 0.10 -0.48 0.98
H19 0.36 -0.93 -2.03
H20 -1.38 0.91 -2.05
H21 0.00 2.92 -2.08
H22 1.32 2.06 -1.14
H23 -0.24 1.64 0.72
H24 -1.72 3.65 0.51
H25 -2.69 2.19 0.52

Forces:
C1 0.02 0.00 0.02
P2 0.00 -0.01 0.01
C3 0.00 0.03 -0.01
C4 0.01 0.01 -0.05
C5 0.00 -0.02 0.03
C6 0.03 -0.01 0.01
C7 0.03 0.01 -0.03
C8 0.05 -0.04 0.00
C9 0.07 -0.01 -0.05
C10 -4.89 3.21 -11.00
N11 4.85 -3.18 11.03
H12 -0.02 0.00 -0.01
H13 -0.01 0.01 0.00
H14 0.00 -0.01 -0.01
H15 -0.01 0.00 0.00
H16 0.00 -0.02 0.01
H17 0.00 -0.01 0.00
H18 -0.01 0.01 0.03
H19 0.00 0.00 0.00
H20 -0.02 0.01 -0.01
H21 -0.01 -0.01 0.01
H22 -0.01 0.00 0.01
H23 -0.01 0.01 0.00
H24 -0.01 0.05 0.00
H25 -0.06 -0.03 0.02

C1=C[C@@H]2C(=C1)C=C[C@@H]2Oc1ccccc1:

Energy above the relaxed shape: 0.46 eV

Positions:
C1 1.68 2.21 1.10
C2 1.27 1.44 0.03
C3 -0.14 1.80 -0.26
C4 -0.58 2.56 0.89
C5 0.50 2.85 1.66
C6 -2.01 2.51 0.99
C7 -2.47 1.50 0.26
C8 -1.33 0.73 -0.37
O9 -1.11 -0.44 0.39
C10 -0.29 -1.38 -0.17
C11 0.32 -1.30 -1.39
C12 1.12 -2.38 -1.82
C13 1.31 -3.50 -1.10
C14 0.69 -3.58 0.17
C15 -0.08 -2.53 0.62
H16 2.63 2.23 1.53
H17 1.96 0.95 -0.62
H18 -0.24 2.40 -1.14
H19 0.47 3.43 2.64
H20 -2.64 3.13 1.67
H21 -3.46 1.17 0.19
H22 -1.55 0.45 -1.41
H23 0.23 -0.46 -1.99
H24 1.57 -2.31 -2.86
H25 1.89 -4.34 -1.45
H26 0.81 -4.44 0.79
H27 -0.57 -2.60 1.60

Forces:
C1 -1.95 -0.95 -0.91
C2 0.66 1.36 0.60
C3 -0.69 -2.46 -0.43
C4 0.89 1.28 1.23
C5 -0.68 1.17 1.63
C6 -0.71 1.36 1.63
C7 0.55 -0.70 -0.30
C8 0.44 0.49 -0.71
O9 0.29 -0.17 -0.12
C10 -0.36 -0.35 1.10
C11 0.69 -1.65 0.45
C12 0.32 1.28 -2.64
C13 -0.47 -1.06 1.86
C14 0.22 0.77 -0.98
C15 -0.39 -0.01 0.54
H16 1.22 0.10 0.40
H17 0.20 -0.45 -0.41
H18 0.17 0.44 -0.76
H19 0.12 -0.83 -1.35
H20 0.65 -0.54 -0.77
H21 -1.00 -0.25 -0.12
H22 0.06 0.04 0.17
H23 -0.16 1.44 -1.12
H24 -0.50 0.06 1.34
H25 0.16 0.01 -0.21
H26 0.09 -0.53 0.32
H27 0.17 0.15 -0.44

C=C([SiH3])/C=C\CC(=O)O:

Energy above the relaxed shape: 8.92 eV

Positions:
C1 1.25 -0.35 -1.30
C2 1.19 0.64 -0.67
Si3 1.46 2.39 -1.28
C4 0.41 0.97 0.72
C5 -0.71 0.23 1.23
C6 -1.44 -0.62 0.33
C7 -1.27 -1.93 0.97
O8 -0.53 -2.97 0.33
O9 -1.75 -2.35 2.10
H10 1.67 -0.38 -2.27
H11 1.06 -1.36 -0.62
H12 0.17 3.24 -1.72
H13 2.16 3.24 -0.87
H14 2.09 1.84 -2.98
H15 0.67 1.68 1.31
H16 -0.79 0.29 2.11
H17 -1.27 -0.84 -0.76
H18 -2.59 -0.45 0.58
H19 -1.59 -3.17 2.41

Forces:
C1 0.62 -14.54 -3.35
C2 -3.39 15.68 10.09
Si3 -6.63 -7.67 -9.17
C4 -2.84 -7.59 -3.55
C5 6.38 3.05 -13.79
C6 -4.40 -2.49 1.39
C7 5.09 -9.87 -4.41
O8 -3.44 5.90 2.60
O9 -2.96 7.28 0.17
H10 0.42 -0.44 -1.04
H11 0.13 1.95 -2.57
H12 1.04 -1.22 0.78
H13 6.82 7.29 4.47
H14 -0.75 1.14 2.50
H15 2.55 4.14 3.38
H16 -2.46 0.90 11.59
H17 0.26 1.15 1.35
H18 1.87 0.06 -1.06
H19 1.70 -4.70 0.60